## Bond dissociation enthalpy by substituent (computed, isolated molecules, 298.15 K, from a machine-learned potential, ±0.02 eV)

substituent       molecule                            product                                    bond dissociation enthalpy (eV)
dihydroxyboryl    C[Si](C)(C)C(=O)CCC(=O)B(O)O        C[Si](C)(C)[C]=O + [CH2]CC(=O)B(O)O        3.241
H                 C[Si](C)(C)C(=O)CCC=O               C[Si](C)(C)[C]=O + [CH2]CC=O               3.291
methoxy           COC(=O)CCC(=O)[Si](C)(C)C           [CH2]CC(=O)OC + C[Si](C)(C)[C]=O           3.301
trifluoromethoxy  C[Si](C)(C)C(=O)CCC(=O)OC(F)(F)F    C[Si](C)(C)[C]=O + [CH2]CC(=O)OC(F)(F)F    3.304
allyl             C=CCC(=O)CCC(=O)[Si](C)(C)C         [CH2]CC(=O)CC=C + C[Si](C)(C)[C]=O         3.316
trimethylsilyl    C[Si](C)(C)C(=O)CCC(=O)[Si](C)(C)C  C[Si](C)(C)[C]=O + [CH2]CC(=O)[Si](C)(C)C  3.337
cyclobutyl        C[Si](C)(C)C(=O)CCC(=O)C1CCC1       C[Si](C)(C)[C]=O + [CH2]CC(=O)C1CCC1       3.338

substituent    molecule                      product                       bond dissociation enthalpy (eV)
dimethylamino  CN(C)c1ccc(Br)s1              CN(C)c1c[c]c(Br)s1 + [H]      5.037
methoxy        COc1ccc(Br)s1                 COc1c[c]c(Br)s1 + [H]         5.043
amino          Nc1ccc(Br)s1                  Nc1c[c]c(Br)s1 + [H]          5.045
phenyl         Brc1ccc(-c2ccccc2)s1          Brc1[c]cc(-c2ccccc2)s1 + [H]  5.049
hydroxy        Oc1ccc(Br)s1                  Oc1c[c]c(Br)s1 + [H]          5.051
benzyl         Brc1ccc(Cc2ccccc2)s1          Brc1[c]cc(Cc2ccccc2)s1 + [H]  5.052
cyclopropyl    Brc1ccc(C2CC2)s1              Brc1[c]cc(C2CC2)s1 + [H]      5.055
bromo          Brc1ccc(Br)s1                 Brc1[c]cc(Br)s1 + [H]         5.060
H              Brc1cccs1 (2-bromothiophene)  Brc1[c]ccs1 + [H]             5.068
ethynyl        C#Cc1ccc(Br)s1                C#Cc1c[c]c(Br)s1 + [H]        5.077
formyl         O=Cc1ccc(Br)s1                O=Cc1c[c]c(Br)s1 + [H]        5.081
carboxy        O=C(O)c1ccc(Br)s1             O=C(O)c1c[c]c(Br)s1 + [H]     5.082

substituent      molecule        product                  bond dissociation enthalpy (eV)
2-furyl          COCCSCc1ccco1   COCCS[CH]c1ccco1 + [H]   3.609
propynyl         CC#CCSCCOC      CC#C[CH]SCCOC + [H]      3.637
oxiranyl         COCCSCC1CO1     COCCS[CH]C1CO1 + [H]     3.962
methyl           CCSCCOC         C[CH]SCCOC + [H]         4.011
2-hydroxyethyl   COCCSCCCO       COCCS[CH]CCO + [H]       4.011
methoxymethyl    COCCSCCOC       COC[CH]SCCOC + [H]       4.019
H                COCCSC          [CH2]SCCOC + [H]         4.055
trifluoromethyl  COCCSCC(F)(F)F  COCCS[CH]C(F)(F)F + [H]  4.127